Calculated electron affinities of radicals (isolated molecules, 298.15 K, ±0.019 eV):

| radical | anion | electron affinity (eV) |
| --- | --- | --- |
| O=S(=O)([N]c1ccccn1)c1ccccn1 | O=S(=O)([N-]c1ccccn1)c1ccccn1 | 3.384 |
| [NH]CC(=O)C1CO1 | [NH-]CC(=O)C1CO1 | 1.467 |
| N[CH]C(=O)C1CO1 | N[CH-]C(=O)C1CO1 | 1.268 |
| NCC(=O)[C]1CO1 | NCC(=O)[C-]1CO1 | 1.625 |